**Conformers (calculated, gas phase, atoms numbered as in the SMILES, hydrogens last, ±0.1 kcal/mol)**

**C=C[C@H](OC/C=C/c1ccco1)C(=O)O**

conformer: shape, energy above the lowest (kcal/mol)
1: C1-C2-C3-O4 -119°; C2-C3-O4-C5 79°; C3-O4-C5-C6 80°; O4-C5-C6-C7 8°; C6-C7-C8-C9 178°; hydrogen bond O15-H···O4 1.86 Å, 0.00
2: C1-C2-C3-O4 -4°; C2-C3-O4-C5 156°; C3-O4-C5-C6 171°; O4-C5-C6-C7 117°; C6-C7-C8-C9 180°; hydrogen bond O15-H···O4 2.00 Å, 0.32
3: C1-C2-C3-O4 -4°; C2-C3-O4-C5 108°; C3-O4-C5-C6 -71°; O4-C5-C6-C7 -115°; C6-C7-C8-C9 -178°; hydrogen bond O15-H···O4 1.89 Å, 0.71
4: C1-C2-C3-O4 -130°; C2-C3-O4-C5 152°; C3-O4-C5-C6 -79°; O4-C5-C6-C7 -7°; C6-C7-C8-C9 -180°; hydrogen bond O15-H···O4 1.97 Å, 0.77
5: C1-C2-C3-O4 -133°; C2-C3-O4-C5 173°; C3-O4-C5-C6 -174°; O4-C5-C6-C7 -122°; C6-C7-C8-C9 -180°, 1.18

**C=C[C@H](OC/C=C\c1ccco1)C(=O)O**

1: C1-C2-C3-O4 3°; C2-C3-O4-C5 88°; C3-O4-C5-C6 74°; O4-C5-C6-C7 -110°; C6-C7-C8-C9 -179°; hydrogen bond O15-H···O4 1.88 Å, 0.00
2: C1-C2-C3-O4 -3°; C2-C3-O4-C5 102°; C3-O4-C5-C6 -177°; O4-C5-C6-C7 -79°; C6-C7-C8-C9 -171°; hydrogen bond O15-H···O4 1.90 Å, 0.07
3: C1-C2-C3-O4 -115°; C2-C3-O4-C5 89°; C3-O4-C5-C6 -179°; O4-C5-C6-C7 -74°; C6-C7-C8-C9 -174°; hydrogen bond O15-H···O4 1.91 Å, 0.83
4: C1-C2-C3-O4 3°; C2-C3-O4-C5 87°; C3-O4-C5-C6 -175°; O4-C5-C6-C7 -158°; C6-C7-C8-C9 -17°; hydrogen bond O15-H···O4 1.90 Å, 1.37
5: C1-C2-C3-O4 -124°; C2-C3-O4-C5 70°; C3-O4-C5-C6 177°; O4-C5-C6-C7 112°; C6-C7-C8-C9 178°; hydrogen bond O15-H···O4 1.87 Å, 1.77

**C[Si](C)(C)C[C@H](CC=O)Cc1ccccc1**

1: C1-Si2-C5-C6 -66°; Si2-C5-C6-C7 -90°; C5-C6-C7-C8 163°; C6-C7-C8-O9 -7°; C5-C6-C10-C11 -67°, 0.00
2: C1-Si2-C5-C6 -163°; Si2-C5-C6-C7 -56°; C5-C6-C7-C8 -60°; C6-C7-C8-O9 -6°; C5-C6-C10-C11 180°, 0.55
3: C1-Si2-C5-C6 -87°; Si2-C5-C6-C7 -172°; C5-C6-C7-C8 66°; C6-C7-C8-O9 -120°; C5-C6-C10-C11 -174°, 0.83
4: C1-Si2-C5-C6 -44°; Si2-C5-C6-C7 -70°; C5-C6-C7-C8 170°; C6-C7-C8-O9 -8°; C5-C6-C10-C11 68°, 1.10
5: C1-Si2-C5-C6 -65°; Si2-C5-C6-C7 -154°; C5-C6-C7-C8 70°; C6-C7-C8-O9 6°; C5-C6-C10-C11 66°, 1.24

**NC(=O)[C@](N)(O)CCc1ccccc1**

1: H15-N1-C2-O3 -165°; N1-C2-C4-N5 -43°; C2-C4-N5-H17 -73°; C2-C4-O6-H19 -13°; C2-C4-C7-C8 57°; hydrogen bond O6-H···O3 1.98 Å, 0.00
2: H15-N1-C2-O3 -5°; N1-C2-C4-N5 -36°; C2-C4-N5-H17 168°; C2-C4-O6-H19 -18°; C2-C4-C7-C8 161°; hydrogen bond O6-H···O3 2.00 Å, 0.14
3: H15-N1-C2-O3 -170°; N1-C2-C4-N5 -36°; C2-C4-N5-H17 -72°; C2-C4-O6-H19 -19°; C2-C4-C7-C8 177°; hydrogen bond O6-H···O3 2.00 Å, 0.66
4: H15-N1-C2-O3 -172°; N1-C2-C4-N5 -44°; C2-C4-N5-H17 -70°; C2-C4-O6-H19 -9°; C2-C4-C7-C8 52°; hydrogen bond O6-H···O3 1.94 Å, 0.69
5: H15-N1-C2-O3 -5°; N1-C2-C4-N5 -26°; C2-C4-N5-H17 159°; C2-C4-O6-H19 -28°; C2-C4-C7-C8 -62°; hydrogen bond O6-H···O3 2.09 Å, 1.56

**CS(=O)(=O)c1nc(S(N)(=O)=O)n(C#N)n1**

1: C1-S2-C5-N6 180°; N6-C7-S8-N9 0°; C7-S8-N9-H19 -69°, 0.00
2: C1-S2-C5-N6 -46°; N6-C7-S8-N9 -121°; C7-S8-N9-H19 -112°, 1.42
3: C1-S2-C5-N6 175°; N6-C7-S8-N9 120°; C7-S8-N9-H19 114°, 1.84
4: C1-S2-C5-N6 -1°; N6-C7-S8-N9 0°; C7-S8-N9-H19 -70°, 2.44

**C=C(C)CC(OC)(OC)c1ccco1**

1: C1-C2-C4-C5 -108°; C2-C4-C5-O6 173°; C4-C5-O6-C7 -174°; C4-C5-O8-C9 -62°; C4-C5-C10-C11 -121°, 0.00
2: C1-C2-C4-C5 -122°; C2-C4-C5-O6 48°; C4-C5-O6-C7 59°; C4-C5-O8-C9 175°; C4-C5-C10-C11 132°, 0.05
3: C1-C2-C4-C5 -127°; C2-C4-C5-O6 46°; C4-C5-O6-C7 58°; C4-C5-O8-C9 178°; C4-C5-C10-C11 -57°, 2.46
4: C1-C2-C4-C5 -86°; C2-C4-C5-O6 71°; C4-C5-O6-C7 170°; C4-C5-O8-C9 -54°; C4-C5-C10-C11 95°, 2.74
5: C1-C2-C4-C5 119°; C2-C4-C5-O6 -70°; C4-C5-O6-C7 69°; C4-C5-O8-C9 173°; C4-C5-C10-C11 120°, 2.88